Computed conformers of CO[C@@H]1N[C@H]1c1ccc(Cl)cc1 (isolated molecules, atoms numbered as in the SMILES, hydrogens last, ±0.4 kJ/mol)

conformer	shape	ΔE (kJ/mol)
1	C1-O2-C3-N4 -85°; N4-C5-C6-C7 11°	0.00
2	C1-O2-C3-N4 159°; N4-C5-C6-C7 13°	0.08
3	C1-O2-C3-N4 -75°; N4-C5-C6-C7 124°	5.94
4	C1-O2-C3-N4 156°; N4-C5-C6-C7 124°	13.41